Proton affinities, calculated (isolated molecules, 298.15 K, machine-learned potential, ±0.019 eV)

**[SiH3]OCS**

ion formed: atom | proton affinity (eV)
[SiH3][OH+]CS: O | 8.179
[SiH3]OC[SH2+]: S | 8.099

**COCSSCC1CC1**

COCS[SH+]CC1CC1: S | 8.626
C[OH+]CSSCC1CC1: O | 8.604
COC[SH+]SCC1CC1: S | 8.455